Bond dissociation enthalpy by substituent, computed (gas phase, 298.15 K, ±2 kJ/mol)

substituent,molecule,product,bond dissociation enthalpy (kJ/mol)
ethyl,C=CC1CCN(CC)C(=O)C1,C=CC1C[CH]N(CC)C(=O)C1 + [H],378
aminomethyl,C=CC1CCN(CN)C(=O)C1,C=CC1C[CH]N(CN)C(=O)C1 + [H],378
tert-butyl,C=CC1CCN(C(C)(C)C)C(=O)C1,C=CC1C[CH]N(C(C)(C)C)C(=O)C1 + [H],379
isopropyl,C=CC1CCN(C(C)C)C(=O)C1,C=CC1C[CH]N(C(C)C)C(=O)C1 + [H],379
phenyl,C=CC1CCN(c2ccccc2)C(=O)C1,C=CC1C[CH]N(c2ccccc2)C(=O)C1 + [H],380
H,C=CC1CCNC(=O)C1,C=CC1C[CH]NC(=O)C1 + [H],380
methyl,C=CC1CCN(C)C(=O)C1,C=CC1C[CH]N(C)C(=O)C1 + [H],381
cyclopropyl,C=CC1CCN(C2CC2)C(=O)C1,C=CC1C[CH]N(C2CC2)C(=O)C1 + [H],382
hydroxymethyl,C=CC1CCN(CO)C(=O)C1,C=CC1C[CH]N(CO)C(=O)C1 + [H],382
dimethylamino,C=CC1CCN(N(C)C)C(=O)C1,C=CC1C[CH]N(N(C)C)C(=O)C1 + [H],383
hydroxy,C=CC1CCN(O)C(=O)C1,C=CC1C[CH]N(O)C(=O)C1 + [H],383
benzyl,C=CC1CCN(Cc2ccccc2)C(=O)C1,C=CC1C[CH]N(Cc2ccccc2)C(=O)C1 + [H],383
amino,C=CC1CCN(N)C(=O)C1,C=CC1C[CH]N(N)C(=O)C1 + [H],384
mercapto,C=CC1CCN(S)C(=O)C1,C=CC1C[CH]N(S)C(=O)C1 + [H],384
methylthio,C=CC1CCN(SC)C(=O)C1,C=CC1C[CH]N(SC)C(=O)C1 + [H],387
methoxy,C=CC1CCN(OC)C(=O)C1,C=CC1C[CH]N(OC)C(=O)C1 + [H],389
vinyl,C=CC1CCN(C=C)C(=O)C1,C=CC1C[CH]N(C=C)C(=O)C1 + [H],389
acetamido,C=CC1CCN(NC(C)=O)C(=O)C1,C=CC1C[CH]N(NC(C)=O)C(=O)C1 + [H],389
bromo,C=CC1CCN(Br)C(=O)C1,C=CC1C[CH]N(Br)C(=O)C1 + [H],390
chloro,C=CC1CCN(Cl)C(=O)C1,C=CC1C[CH]N(Cl)C(=O)C1 + [H],390
formyl,C=CC1CCN(C=O)C(=O)C1,C=CC1C[CH]N(C=O)C(=O)C1 + [H],390
ethynyl,C#CN1CCC(C=C)CC1=O,C#CN1[CH]CC(C=C)CC1=O + [H],391
acetoxy,C=CC1CCN(OC(C)=O)C(=O)C1,C=CC1C[CH]N(OC(C)=O)C(=O)C1 + [H],391
methylsulfonyl,C=CC1CCN(S(C)(=O)=O)C(=O)C1,C=CC1C[CH]N(S(C)(=O)=O)C(=O)C1 + [H],392
carbamoyl,C=CC1CCN(C(N)=O)C(=O)C1,C=CC1C[CH]N(C(N)=O)C(=O)C1 + [H],393
trifluoromethyl,C=CC1CCN(C(F)(F)F)C(=O)C1,C=CC1C[CH]N(C(F)(F)F)C(=O)C1 + [H],393
acetyl,C=CC1CCN(C(C)=O)C(=O)C1,C=CC1C[CH]N(C(C)=O)C(=O)C1 + [H],393
methoxycarbonyl,C=CC1CCN(C(=O)OC)C(=O)C1,C=CC1C[CH]N(C(=O)OC)C(=O)C1 + [H],395
carboxy,C=CC1CCN(C(=O)O)C(=O)C1,C=CC1C[CH]N(C(=O)O)C(=O)C1 + [H],395
cyano,C=CC1CCN(C#N)C(=O)C1,C=CC1C[CH]N(C#N)C(=O)C1 + [H],395
fluoro,C=CC1CCN(F)C(=O)C1,C=CC1C[CH]N(F)C(=O)C1 + [H],396
nitro,C=CC1CCN([N+](=O)[O-])C(=O)C1,C=CC1C[CH]N([N+](=O)[O-])C(=O)C1 + [H],399

substituent,molecule,product,bond dissociation enthalpy (kJ/mol)
carbamoyl,CC(=O)Oc1ccc(C(N)=O)cc1,CC(=O)Oc1c[c]c(C(N)=O)cc1 + [H],465
dimethylamino,CC(=O)Oc1ccc(N(C)C)cc1,CC(=O)Oc1c[c]c(N(C)C)cc1 + [H],466
tert-butyl,CC(=O)Oc1ccc(C(C)(C)C)cc1,CC(=O)Oc1c[c]c(C(C)(C)C)cc1 + [H],467
methylthio,CSc1ccc(OC(C)=O)cc1,CSc1[c]cc(OC(C)=O)cc1 + [H],468
acetyl,CC(=O)Oc1ccc(C(C)=O)cc1,CC(=O)Oc1c[c]c(C(C)=O)cc1 + [H],469
isopropyl,CC(=O)Oc1ccc(C(C)C)cc1,CC(=O)Oc1c[c]c(C(C)C)cc1 + [H],470
vinyl,C=Cc1ccc(OC(C)=O)cc1,C=Cc1[c]cc(OC(C)=O)cc1 + [H],470
methyl,CC(=O)Oc1ccc(C)cc1,CC(=O)Oc1c[c]c(C)cc1 + [H],472
methoxy,COc1ccc(OC(C)=O)cc1,COc1[c]cc(OC(C)=O)cc1 + [H],472
phenyl,CC(=O)Oc1ccc(-c2ccccc2)cc1,CC(=O)Oc1c[c]c(-c2ccccc2)cc1 + [H],472
aminomethyl,CC(=O)Oc1ccc(CN)cc1,CC(=O)Oc1c[c]c(CN)cc1 + [H],472
ethyl,CCc1ccc(OC(C)=O)cc1,CCc1[c]cc(OC(C)=O)cc1 + [H],472
benzyl,CC(=O)Oc1ccc(Cc2ccccc2)cc1,CC(=O)Oc1c[c]c(Cc2ccccc2)cc1 + [H],472
H,CC(=O)Oc1ccccc1,CC(=O)Oc1c[c]ccc1 + [H],472
hydroxymethyl,CC(=O)Oc1ccc(CO)cc1,CC(=O)Oc1c[c]c(CO)cc1 + [H],472
carboxymethyl,CC(=O)Oc1ccc(CC(=O)O)cc1,CC(=O)Oc1c[c]c(CC(=O)O)cc1 + [H],473
mercapto,CC(=O)Oc1ccc(S)cc1,CC(=O)Oc1c[c]c(S)cc1 + [H],473
cyclopropyl,CC(=O)Oc1ccc(C2CC2)cc1,CC(=O)Oc1c[c]c(C2CC2)cc1 + [H],473
acetamido,CC(=O)Nc1ccc(OC(C)=O)cc1,CC(=O)Nc1[c]cc(OC(C)=O)cc1 + [H],473
chloromethyl,CC(=O)Oc1ccc(CCl)cc1,CC(=O)Oc1c[c]c(CCl)cc1 + [H],474
hydroxy,CC(=O)Oc1ccc(O)cc1,CC(=O)Oc1c[c]c(O)cc1 + [H],475
amino,CC(=O)Oc1ccc(N)cc1,CC(=O)Oc1c[c]c(N)cc1 + [H],475
dimethoxyphosphoryl,COP(=O)(OC)c1ccc(OC(C)=O)cc1,COP(=O)(OC)c1[c]cc(OC(C)=O)cc1 + [H],475
formyl,CC(=O)Oc1ccc(C=O)cc1,CC(=O)Oc1c[c]c(C=O)cc1 + [H],475
azidocarbonyl,CC(=O)Oc1ccc(C(=O)N=[N+]=[N-])cc1,CC(=O)Oc1c[c]c(C(=O)N=[N+]=[N-])cc1 + [H],476
methoxycarbonyl,COC(=O)c1ccc(OC(C)=O)cc1,COC(=O)c1[c]cc(OC(C)=O)cc1 + [H],476
acetoxy,CC(=O)Oc1ccc(OC(C)=O)cc1,CC(=O)Oc1[c]cc(OC(C)=O)cc1 + [H],477
carboxy,CC(=O)Oc1ccc(C(=O)O)cc1,CC(=O)Oc1c[c]c(C(=O)O)cc1 + [H],477
ethynyl,C#Cc1ccc(OC(C)=O)cc1,C#Cc1[c]cc(OC(C)=O)cc1 + [H],478
bromo,CC(=O)Oc1ccc(Br)cc1,CC(=O)Oc1c[c]c(Br)cc1 + [H],478
trifluoromethyl,CC(=O)Oc1ccc(C(F)(F)F)cc1,CC(=O)Oc1c[c]c(C(F)(F)F)cc1 + [H],478
cyano,CC(=O)Oc1ccc(C#N)cc1,CC(=O)Oc1c[c]c(C#N)cc1 + [H],479
methylperoxy,COOc1ccc(OC(C)=O)cc1,COOc1[c]cc(OC(C)=O)cc1 + [H],479
methylsulfonyl,CC(=O)Oc1ccc(S(C)(=O)=O)cc1,CC(=O)Oc1c[c]c(S(C)(=O)=O)cc1 + [H],480
chloro,CC(=O)Oc1ccc(Cl)cc1,CC(=O)Oc1c[c]c(Cl)cc1 + [H],480
fluoro,CC(=O)Oc1ccc(F)cc1,CC(=O)Oc1c[c]c(F)cc1 + [H],483
nitro,CC(=O)Oc1ccc([N+](=O)[O-])cc1,CC(=O)Oc1c[c]c([N+](=O)[O-])cc1 + [H],484

substituent,molecule,product,bond dissociation enthalpy (kJ/mol)
vinyl,C=CCNS(=O)(=O)c1cccc(N(C)C)c1,[CH2]C=C + CN(C)c1cccc(S([NH])(=O)=O)c1,313
ethynyl,C#CCNS(=O)(=O)c1cccc(N(C)C)c1,C#C[CH2] + CN(C)c1cccc(S([NH])(=O)=O)c1,318
cyano,CN(C)c1cccc(S(=O)(=O)NCC#N)c1,CN(C)c1cccc(S([NH])(=O)=O)c1 + [CH2]C#N,329
methylthio,CSCNS(=O)(=O)c1cccc(N(C)C)c1,[CH2]SC + CN(C)c1cccc(S([NH])(=O)=O)c1,345
formyl,CN(C)c1cccc(S(=O)(=O)NCC=O)c1,CN(C)c1cccc(S([NH])(=O)=O)c1 + [CH2]C=O,345
mercapto,CN(C)c1cccc(S(=O)(=O)NCS)c1,CN(C)c1cccc(S([NH])(=O)=O)c1 + [CH2]S,346
dimethylamino,CN(C)CNS(=O)(=O)c1cccc(N(C)C)c1,[CH2]N(C)C + CN(C)c1cccc(S([NH])(=O)=O)c1,351
acetyl,CC(=O)CNS(=O)(=O)c1cccc(N(C)C)c1,[CH2]C(C)=O + CN(C)c1cccc(S([NH])(=O)=O)c1,355
carboxy,CN(C)c1cccc(S(=O)(=O)NCC(=O)O)c1,CN(C)c1cccc(S([NH])(=O)=O)c1 + [CH2]C(=O)O,357
amino,CN(C)c1cccc(S(=O)(=O)NCN)c1,CN(C)c1cccc(S([NH])(=O)=O)c1 + [CH2]N,360
methoxycarbonyl,COC(=O)CNS(=O)(=O)c1cccc(N(C)C)c1,[CH2]C(=O)OC + CN(C)c1cccc(S([NH])(=O)=O)c1,361
carbamoyl,CN(C)c1cccc(S(=O)(=O)NCC(N)=O)c1,CN(C)c1cccc(S([NH])(=O)=O)c1 + [CH2]C(N)=O,365
cyclopropyl,CN(C)c1cccc(S(=O)(=O)NCC2CC2)c1,CN(C)c1cccc(S([NH])(=O)=O)c1 + [CH2]C1CC1,367
H,CNS(=O)(=O)c1cccc(N(C)C)c1,[CH3] + CN(C)c1cccc(S([NH])(=O)=O)c1,370
chloro,CN(C)c1cccc(S(=O)(=O)NCCl)c1,CN(C)c1cccc(S([NH])(=O)=O)c1 + [CH2]Cl,371
trifluoromethyl,CN(C)c1cccc(S(=O)(=O)NCC(F)(F)F)c1,CN(C)c1cccc(S([NH])(=O)=O)c1 + [CH2]C(F)(F)F,373
methoxy,COCNS(=O)(=O)c1cccc(N(C)C)c1,[CH2]OC + CN(C)c1cccc(S([NH])(=O)=O)c1,374
methyl,CCNS(=O)(=O)c1cccc(N(C)C)c1,[CH2]C + CN(C)c1cccc(S([NH])(=O)=O)c1,374
acetamido,CC(=O)NCNS(=O)(=O)c1cccc(N(C)C)c1,[CH2]NC(C)=O + CN(C)c1cccc(S([NH])(=O)=O)c1,375
bromo,CN(C)c1cccc(S(=O)(=O)NCBr)c1,CN(C)c1cccc(S([NH])(=O)=O)c1 + [CH2]Br,375
ethyl,CCCNS(=O)(=O)c1cccc(N(C)C)c1,[CH2]CC + CN(C)c1cccc(S([NH])(=O)=O)c1,376
isopropyl,CC(C)CNS(=O)(=O)c1cccc(N(C)C)c1,[CH2]C(C)C + CN(C)c1cccc(S([NH])(=O)=O)c1,378
tert-butyl,CN(C)c1cccc(S(=O)(=O)NCC(C)(C)C)c1,CN(C)c1cccc(S([NH])(=O)=O)c1 + [CH2]C(C)(C)C,381
nitro,CN(C)c1cccc(S(=O)(=O)NC[N+](=O)[O-])c1,CN(C)c1cccc(S([NH])(=O)=O)c1 + [CH2][N+](=O)[O-],383
methylsulfonyl,CN(C)c1cccc(S(=O)(=O)NCS(C)(=O)=O)c1,CN(C)c1cccc(S([NH])(=O)=O)c1 + [CH2]S(C)(=O)=O,384
hydroxy,CN(C)c1cccc(S(=O)(=O)NCO)c1,CN(C)c1cccc(S([NH])(=O)=O)c1 + [CH2]O,385
hydroxymethyl,CN(C)c1cccc(S(=O)(=O)NCCO)c1,CN(C)c1cccc(S([NH])(=O)=O)c1 + [CH2]CO,385
aminomethyl,CN(C)c1cccc(S(=O)(=O)NCCN)c1,CN(C)c1cccc(S([NH])(=O)=O)c1 + [CH2]CN,386
acetoxy,CC(=O)OCNS(=O)(=O)c1cccc(N(C)C)c1,[CH2]OC(C)=O + CN(C)c1cccc(S([NH])(=O)=O)c1,392
fluoro,CN(C)c1cccc(S(=O)(=O)NCF)c1,CN(C)c1cccc(S([NH])(=O)=O)c1 + [CH2]F,398